# Enthalpies of isomers, calculated (isolated molecules, 298.15 K, ±1.1 kJ/mol)

## C8H10O4

| isomer | relative enthalpy (kJ/mol) |
| --- | --- |
| COC(=O)/C=C\[C@@H](C=O)[C@H]1CO1 | 0.0 |
| COC(=O)/C=C\[C@@H](C=O)[C@@H]1CO1 | 1.0 |
| COC(=O)/C=C/[C@@H](C=O)[C@@H]1CO1 | 1.1 |
| COC(=O)/C=C/[C@@H](C=O)[C@H]1CO1 | 3.1 |

## C11H17N4OP

| isomer | relative enthalpy (kJ/mol) |
| --- | --- |
| CN[C@@H]1CC[C@H](P(C)C)[C@H]1C#Cc1nnno1 | 0.0 |
| CN[C@@H]1CC[C@@H](P(C)C)[C@@H]1C#Cc1nnno1 | 0.3 |
| CN[C@@H]1CC[C@H](P(C)C)[C@@H]1C#Cc1nnno1 | 3.3 |
| CN[C@@H]1CC[C@@H](P(C)C)[C@H]1C#Cc1nnno1 | 5.9 |

## C11H10N2O

| isomer | relative enthalpy (kJ/mol) |
| --- | --- |
| CC(=O)Nc1cccc(/C=C/C#N)c1 | 0.0 |
| CC(=O)Nc1cccc(/C=C\C#N)c1 | 0.3 |

## C20H38N2O2

| isomer | relative enthalpy (kJ/mol) |
| --- | --- |
| CC[C@@]1(C(C)(C)C)CO[C@H]2C[C@@](N(C)C)(N(C(C)=O)C(C)(C)C)[C@H]21 | 0.0 |
| CC[C@@]1(C(C)(C)C)CO[C@@H]2C[C@@](N(C)C)(N(C(C)=O)C(C)(C)C)[C@@H]21 | 19.0 |
| CC[C@@]1(C(C)(C)C)CO[C@@H]2C[C@](N(C)C)(N(C(C)=O)C(C)(C)C)[C@@H]21 | 46.9 |
| CC[C@@]1(C(C)(C)C)CO[C@@H]2C[C@@](N(C)C)(N(C(C)=O)C(C)(C)C)[C@H]21 | 90.4 |

## C10H10N2O2S

| isomer | relative enthalpy (kJ/mol) |
| --- | --- |
| C[S@@](=O)[C@@H](Cc1ccc(C#N)cc1)N=O | 0.0 |
| C[S@@](=O)[C@H](Cc1ccc(C#N)cc1)N=O | 3.8 |

## C11H17N5

| isomer | relative enthalpy (kJ/mol) |
| --- | --- |
| CN(c1ccnnc1)[C@@H]1NC[C@@H]2CC[C@@H]2N1 | 0.0 |
| CN(c1ccnnc1)[C@@H]1NC[C@H]2CC[C@H]2N1 | 0.6 |
| CN(c1ccnnc1)[C@@H]1NC[C@H]2CC[C@@H]2N1 | 35.5 |
| CN(c1ccnnc1)[C@@H]1NC[C@@H]2CC[C@H]2N1 | 48.5 |